**Enthalpies of isomers (computed, gas phase, 298.15 K)**

C9H18FN (±0.02 eV):

isomer: enthalpy above the lowest of these (eV)
- CN(C)[C@@H]1CC[C@@H](CF)CC1: 0.850
- CC(C)(C)[C@H]1CCC[C@H](F)N1: 0.000

C7H7NO2 (±0.009 eV):

- C#C/C(=C\[N+](=O)[O-])C1CC1: 0.106
- C#C/C(=C/[N+](=O)[O-])C1CC1: 0.000

C5H12O4Si (±0.02 eV):

- COCCO[SiH2]C(=O)OC: 2.392
- COC[SiH2]OCCC(=O)O: 1.831
- CC(=O)OCO[SiH2]CCO: 1.371
- O=C(O)C[SiH2]OCCCO: 1.032
- CC(=O)O[SiH2]OCCCO: 0.000

C14H15BO (±0.03 eV):

- B(COc1ccccc1)Cc1ccccc1: 1.839
- Cc1ccc(CBOc2ccccc2)cc1: 0.000

C17H24BN3O3 (±0.015 eV):

- C=Cc1ncc(N(C)[C@H]2CCCC[C@H]2C(=O)C2(B(O)O)CC2)cn1: 0.247
- C=Cc1ncc(N(C)[C@H]2CCCC[C@@H]2C(=O)C2(B(O)O)CC2)cn1: 0.000

C6H8F3NO3 (±0.01 eV):

- O=C(CCCO)O/N=C\C(F)(F)F: 0.076
- O=C(CCCO)O/N=C/C(F)(F)F: 0.000

C7H14N2O2 (±0.02 eV):

- ON[C@H]1[C@H](O)[C@H]2CNCC[C@H]21: 3.994
- CN(C)[C@H]1CN(C=O)CCO1: 2.017
- NCCNC(=O)OCC1CC1: 1.798
- CC(=O)NCC[C@H](C)C(N)=O: 0.000

C12H11NO5 (±0.012 eV):

- COC(=O)/C=C/[C@H](C=O)c1ccc([N+](=O)[O-])cc1: 0.060
- COC(=O)/C=C\[C@H](C=O)c1ccc([N+](=O)[O-])cc1: 0.000